**Geometry, calculated (gas phase, Å, at the energy minimum)**

**C[C@@H](Br)[C@]1(C#N)CC[C@@H](OC(F)(F)F)CC1, C10H13BrF3NO**

29
C[C@@H](Br)[C@]1(C#N)CC[C@@H](OC(F)(F)F)CC1 C10H13BrF3NO
H 0.352 0.724 -1.782
C 0.851 -0.813 0.466
O -2.851 -1.135 -0.021
C 0.012 1.166 -0.845
C 0.979 0.706 0.262
C 2.427 1.166 -0.022
C -1.426 0.744 -0.563
F -4.795 -1.916 -0.528
C 3.427 0.833 1.066
F -3.690 -0.889 -2.070
H 3.095 1.255 2.015
Br 3.078 0.411 -1.709
C 0.589 1.387 1.511
H -0.653 -2.318 0.814
H 2.410 2.237 -0.210
C -3.582 -1.681 -0.993
N 0.277 1.924 2.487
H 0.074 2.249 -0.953
H -1.794 1.218 0.350
C -1.502 -0.760 -0.387
H -2.073 1.056 -1.381
H 4.397 1.256 0.819
H 1.481 -1.136 1.293
H 1.225 -1.295 -0.439
H 3.545 -0.242 1.178
H -0.949 -0.809 1.668
C -0.592 -1.234 0.727
H -1.238 -1.263 -1.320
F -3.072 -2.841 -1.433

Rotational constants (GHz): 0.748, 0.188, 0.166

**C[C@@H](Br)N(c1nnsc1[N+](=O)[O-])[C@H](Cl)C#N, C6H5BrClN5O2S**

21
C[C@@H](Br)N(c1nnsc1[N+](=O)[O-])[C@H](Cl)C#N C6H5BrClN5O2S
O 3.769 -1.335 -0.452
N 1.883 1.876 1.708
N -2.431 -1.095 -2.761
H -2.301 -0.558 -0.116
C -1.542 -0.520 -2.300
C 2.086 0.046 0.156
Cl -0.404 1.893 -2.312
C -1.605 0.053 0.448
N 0.739 1.549 1.212
S 3.139 0.955 1.116
C 0.795 0.514 0.318
N 2.577 -1.090 -0.576
H -0.885 0.204 2.480
C -0.396 0.182 -1.720
C -1.444 -0.483 1.852
H 0.509 -0.250 -2.132
H -0.935 -1.447 1.815
H -2.430 -0.619 2.286
O 1.782 -1.732 -1.249
Br -2.536 1.797 0.522
N -0.370 0.060 -0.293

Rotational constants (GHz): 0.506, 0.268, 0.220